Distorted molecules, computed positions (Å) and forces (kcal/mol/Å, ±0.2). Atoms in the order of the SMILES, hydrogens last

# CC(C)[C@H]1C(=O)NC(=O)[C@H]1N(C)C

Energy above the relaxed shape: 86.7 kcal/mol

29
positions, forces
C 1.716 0.817 -1.442 45.4 27.5 -54.2
C 0.298 0.403 -1.529 49.0 -72.0 -157.5
C -0.290 0.940 -2.847 32.9 9.4 -63.5
C -0.437 0.831 -0.496 -134.6 37.9 189.9
C -1.972 0.429 -0.348 135.7 38.0 142.3
O -2.689 0.254 -1.181 -149.2 -39.9 -174.0
N -2.373 0.418 1.008 196.6 30.2 -17.7
C -1.268 0.447 1.938 3.1 -2.1 -227.5
O -1.292 0.489 3.067 -4.0 1.8 155.9
C -0.010 0.390 0.905 69.5 68.1 92.2
N 0.758 -0.805 1.013 -41.1 -68.5 -14.0
C -0.128 -2.021 0.850 -101.4 124.5 -19.2
C 1.478 -1.000 2.250 -73.7 -147.5 -19.9
H 1.818 1.917 -1.401 -6.4 -5.9 -0.7
H 2.318 0.526 -2.384 -23.2 4.8 34.0
H 2.211 0.452 -0.591 14.2 -16.6 24.0
H 0.269 -0.717 -1.624 1.1 19.0 5.2
H -1.294 0.631 -3.120 -2.6 -3.8 12.2
H -0.292 2.076 -2.877 4.5 -28.9 3.0
H 0.362 0.566 -3.776 -25.7 21.2 46.7
H -0.559 1.924 -0.399 9.8 -1.4 -8.4
H -3.219 0.260 1.262 -158.0 -26.8 41.8
H 0.803 1.143 1.407 -47.6 -22.2 -29.5
H -0.774 -1.822 -0.104 28.7 -15.8 33.5
H -0.942 -2.105 1.666 34.2 -1.7 -17.4
H 0.420 -2.835 0.732 53.3 -84.2 -7.8
H 2.127 -0.302 2.337 100.1 107.9 23.0
H 2.033 -2.016 2.085 -18.1 41.4 13.9
H 0.824 -1.120 3.135 7.2 5.3 -6.3

# [C-]#[N+]CC(C)=O

Energy above the relaxed shape: 83.8 kcal/mol

11
positions, forces
C 0.440 2.052 -1.576 1.8 -0.5 -1.2
N -0.178 1.486 -0.758 -5.2 43.4 -21.0
C -0.902 0.773 0.232 2.6 57.0 -31.3
C -0.141 -0.402 0.328 -217.4 -170.4 242.0
C 0.953 -1.032 -0.090 108.5 -13.0 -67.8
O -0.936 -1.284 1.353 83.2 96.2 -109.4
H -1.930 0.635 -0.098 2.9 -7.2 1.1
H -0.921 1.355 1.152 2.2 -4.1 1.7
H 1.738 -0.301 0.105 20.1 -2.9 -10.4
H 0.822 -1.067 -1.172 16.9 -3.5 -11.9
H 1.237 -2.009 0.288 -15.5 5.0 8.1

# O=[N+]([O-])c1ccc(C#CCC2CC2)cc1

Energy above the relaxed shape: 45.4 kcal/mol

26
positions, forces
O -5.555 -1.273 -1.734 -135.1 -195.2 40.8
N -4.744 -0.528 -1.764 47.4 323.9 -143.3
O -5.069 0.689 -2.515 35.4 -77.2 53.9
C -3.468 -0.412 -1.276 32.5 -50.4 39.5
C -2.584 0.642 -1.447 -0.5 10.9 -6.1
C -1.329 0.555 -0.867 -5.1 -1.1 -1.4
C -0.966 -0.575 -0.123 0.6 -2.8 1.7
C 0.329 -0.657 0.473 -0.7 -0.2 -0.2
C 1.425 -0.729 0.980 0.2 -0.2 0.1
C 2.754 -0.794 1.582 -0.5 0.5 0.2
C 3.601 0.436 1.318 0.2 -0.1 0.4
C 3.516 1.165 0.012 0.0 -0.1 -0.5
C 2.984 1.800 1.269 -0.7 0.0 0.1
C -1.883 -1.622 0.030 0.0 -4.3 2.4
C -3.141 -1.545 -0.548 26.5 -0.9 11.9
H -2.884 1.503 -2.023 -0.7 -1.5 0.5
H -0.620 1.362 -0.984 -1.0 -0.1 -0.4
H 2.641 -0.935 2.659 0.0 0.0 -0.1
H 3.266 -1.679 1.201 0.2 -0.3 -0.3
H 4.583 0.375 1.766 0.0 -0.1 -0.1
H 4.428 1.554 -0.412 0.0 0.0 0.1
H 2.789 0.811 -0.705 0.1 0.0 0.1
H 1.909 1.860 1.371 0.3 0.0 -0.1
H 3.534 2.622 1.699 0.1 0.0 0.0
H -1.602 -2.491 0.604 1.0 -0.1 0.4
H -3.862 -2.339 -0.442 -0.1 -1.1 0.4